## Vibrations of C=CC[C@H](N)C(=O)NCOc1ccccc1, C12H16N2O2 (computed, gas phase, harmonic)

Vibrational wavenumbers, cm⁻¹: 22, 24, 43, 66, 82, 91, 103, 161, 195, 225, 271, 292, 311, 335, 398, 420, 426, 431, 513, 528, 546, 603, 620, 643, 667, 702, 706, 765, 767, 798, 837, 870, 883, 902, 934, 945, 951, 979, 998, 1000, 1013, 1027, 1040, 1058, 1088, 1102, 1130, 1136, 1167, 1171, 1195, 1218, 1246, 1273, 1287, 1306, 1319, 1325, 1346, 1359, 1374, 1385, 1434, 1457, 1488, 1490, 1508, 1532, 1554, 1636, 1653, 1662, 1692, 1765, 3025, 3044, 3068, 3101, 3140, 3148, 3168, 3184, 3191, 3204, 3209, 3214, 3237, 3500, 3581, 3584
Zero-point energy: 168.8 kcal/mol
Entropy at 298.15 K (vibrations below 60 cm^-1 counted as 60): 529.7 J/(mol K)
Rotational constants (GHz): 1.054, 0.234, 0.207